A distorted molecule: calculated positions (Å) and forces (eV/Å, ±0.009); atoms in the order of the SMILES, hydrogens last

ClC1=C[C@H]2C=CC[C@@H]1C2

Energy above the relaxed shape: 9.013 eV

18
positions, forces
Cl -0.713 3.182 -0.573 -0.557 -2.299 0.237
C -0.880 1.336 -0.398 1.832 12.002 11.661
C -0.834 0.529 -1.228 -0.785 -8.401 -18.057
C -0.540 -0.841 -0.922 -1.929 -3.229 2.862
C 0.989 -1.205 -0.881 -12.438 -7.617 -13.413
C 1.504 -0.620 -0.063 13.301 8.328 15.399
C 0.823 0.212 0.957 15.358 2.762 4.096
C -0.405 0.650 0.936 -9.483 4.115 2.390
C -1.068 -0.639 0.734 -2.639 -2.881 -2.008
H -1.025 0.701 -2.582 0.689 0.012 4.213
H -1.241 -1.593 -1.390 1.051 0.849 0.264
H 1.418 -1.791 -1.595 0.817 -1.595 -1.785
H 2.745 -0.863 0.103 -3.432 1.220 -0.101
H 1.308 -0.127 2.100 -1.781 0.781 -3.145
H 1.649 1.411 0.879 -1.787 -2.909 0.235
H -0.772 1.278 1.917 0.996 -1.547 -2.380
H -2.174 -0.521 0.700 0.607 -0.373 -0.106
H -0.820 -1.505 1.385 0.177 0.783 -0.362